## Effects of one substituent, calculated (isolated molecules, 298.15 K, machine-learned potential, ±2 kJ/mol)

### Bond dissociation enthalpy

substituent	molecule	product	bond dissociation enthalpy (kJ/mol)
acetyl	CNc1cccc(C(C)=O)c1	C[NH] + CC(=O)c1c[c]ccc1	424
acetoxy	CNc1cccc(OC(C)=O)c1	C[NH] + CC(=O)Oc1c[c]ccc1	423
amino	CNc1cccc(N)c1	C[NH] + Nc1c[c]ccc1	420
H	CNc1ccccc1	C[NH] + [c]1ccccc1	420
ethyl	CCc1cccc(NC)c1	CCc1c[c]ccc1 + C[NH]	419
benzyl	CNc1cccc(Cc2ccccc2)c1	C[NH] + [c]1cccc(Cc2ccccc2)c1	421
formyl	CNc1cccc(C=O)c1	C[NH] + O=Cc1c[c]ccc1	425
phenyl	CNc1cccc(-c2ccccc2)c1	C[NH] + [c]1cccc(-c2ccccc2)c1	421
methyl	CNc1cccc(C)c1	C[NH] + Cc1c[c]ccc1	419
hydroxy	CNc1cccc(O)c1	C[NH] + Oc1c[c]ccc1	421
fluoro	CNc1cccc(F)c1	C[NH] + Fc1c[c]ccc1	424
methoxycarbonyl	CNc1cccc(C(=O)OC)c1	C[NH] + COC(=O)c1c[c]ccc1	423

substituent	molecule	product	bond dissociation enthalpy (kJ/mol)
carboxy	N#CCOC(=N)CC(=O)O	[CH2]C#N + N=C([O])CC(=O)O	291
oxiranyl	N#CCOC(=N)CC1CO1	[CH2]C#N + N=C([O])CC1CO1	291
bromo	N#CCOC(=N)CBr	[CH2]C#N + N=C([O])CBr	295
methyl	CCC(=N)OCC#N	CCC(=N)[O] + [CH2]C#N	284
vinyl	C=CCC(=N)OCC#N	C=CCC(=N)[O] + [CH2]C#N	292
H	CC(=N)OCC#N	CC(=N)[O] + [CH2]C#N	287

### Loss of hydrogen from the alcohol

substituent	molecule	product	reaction enthalpy (kJ/mol)
amino	NC(O)C(=O)OCCc1ccccc1	NC(=O)C(=O)OCCc1ccccc1 + [H][H]	20
carbamoyl	NC(=O)C(O)C(=O)OCCc1ccccc1	NC(=O)C(=O)C(=O)OCCc1ccccc1 + [H][H]	112
methoxy	COC(O)C(=O)OCCc1ccccc1	COC(=O)C(=O)OCCc1ccccc1 + [H][H]	40
acetoxy	CC(=O)OC(O)C(=O)OCCc1ccccc1	CC(=O)OC(=O)C(=O)OCCc1ccccc1 + [H][H]	80
nitro	O=C(OCCc1ccccc1)C(O)[N+](=O)[O-]	O=C(OCCc1ccccc1)C(=O)[N+](=O)[O-] + [H][H]	126
ethyl	CCC(O)C(=O)OCCc1ccccc1	CCC(=O)C(=O)OCCc1ccccc1 + [H][H]	95
formyl	O=CC(O)C(=O)OCCc1ccccc1	O=CC(=O)C(=O)OCCc1ccccc1 + [H][H]	119
acetamido	CC(=O)NC(O)C(=O)OCCc1ccccc1	CC(=O)NC(=O)C(=O)OCCc1ccccc1 + [H][H]	54
vinyl	C=CC(O)C(=O)OCCc1ccccc1	C=CC(=O)C(=O)OCCc1ccccc1 + [H][H]	86
cyclopropyl	O=C(OCCc1ccccc1)C(O)C1CC1	O=C(OCCc1ccccc1)C(=O)C1CC1 + [H][H]	80
carboxy	O=C(O)C(O)C(=O)OCCc1ccccc1	O=C(O)C(=O)C(=O)OCCc1ccccc1 + [H][H]	122
methylthio	CSC(O)C(=O)OCCc1ccccc1	CSC(=O)C(=O)OCCc1ccccc1 + [H][H]	56